## Conformers, calculated (gas phase, atoms numbered as in the SMILES, hydrogens last, machine-learned potential, ±0.004 eV)

### CC(C)CC[C@@H](Br)[N+](=O)[O-]

| conformer | shape | relative energy (eV) |
| --- | --- | --- |
| 1 | C1-C2-C4-C5 174°; C2-C4-C5-C6 -175°; C4-C5-C6-Br7 179°; C5-C6-N8-O9 128° | 0.000 |
| 2 | C1-C2-C4-C5 -179°; C2-C4-C5-C6 -57°; C4-C5-C6-Br7 -177°; C5-C6-N8-O9 123° | 0.001 |
| 3 | C1-C2-C4-C5 57°; C2-C4-C5-C6 54°; C4-C5-C6-Br7 62°; C5-C6-N8-O9 123° | 0.023 |
| 4 | C1-C2-C4-C5 62°; C2-C4-C5-C6 -180°; C4-C5-C6-Br7 179°; C5-C6-N8-O9 129° | 0.028 |
| 5 | C1-C2-C4-C5 176°; C2-C4-C5-C6 -175°; C4-C5-C6-Br7 69°; C5-C6-N8-O9 128° | 0.031 |

### C=C[C@@H]1CCC[C@@H](C2CC2)N1

| conformer | shape | relative energy (eV) |
| --- | --- | --- |
| 1 | C1-C2-C3-C4 -116°; C6-C7-C8-C9 -88°; C2 on C3 equatorial; C8 on C7 axial | 0.000 |
| 2 | C1-C2-C3-C4 -12°; C6-C7-C8-C9 -85°; C2 on C3 axial; C8 on C7 equatorial | 0.029 |
| 3 | C1-C2-C3-C4 -120°; C6-C7-C8-C9 149°; C2 on C3 axial; C8 on C7 equatorial | 0.079 |
| 4 | C1-C2-C3-C4 136°; C6-C7-C8-C9 150°; C2 on C3 axial; C8 on C7 equatorial | 0.080 |
| 5 | C1-C2-C3-C4 -6°; C6-C7-C8-C9 -88°; C2 on C3 equatorial; C8 on C7 axial | 0.081 |

### C=C[C@@H]1CCC[C@H](C2CC2)N1

| conformer | shape | relative energy (eV) |
| --- | --- | --- |
| 1 | C1-C2-C3-C4 -117°; C6-C7-C8-C9 85°; C2 on C3 equatorial; C8 on C7 equatorial | 0.000 |
| 2 | C1-C2-C3-C4 -121°; C6-C7-C8-C9 -149°; C2 on C3 equatorial; C8 on C7 equatorial | 0.069 |
| 3 | C1-C2-C3-C4 -5°; C6-C7-C8-C9 86°; C2 on C3 equatorial; C8 on C7 equatorial | 0.077 |
| 4 | C1-C2-C3-C4 133°; C6-C7-C8-C9 156°; C2 on C3 equatorial; C8 on C7 equatorial | 0.110 |
| 5 | C1-C2-C3-C4 -120°; C6-C7-C8-C9 -46°; C2 on C3 equatorial; C8 on C7 equatorial | 0.113 |

### Clc1cccc(CO[C@@H]2CS[C@@H]3CC[C@H]3C2)c1Cl

| conformer | shape | relative energy (eV) |
| --- | --- | --- |
| 1 | C5-C6-C7-O8 -1°; C6-C7-O8-C9 -171°; C7-O8-C9-C10 -57°; O8 on C9 axial; C13 on C12 equatorial; C14 on C15 equatorial | 0.000 |
| 2 | C5-C6-C7-O8 2°; C6-C7-O8-C9 -178°; C7-O8-C9-C10 -154°; O8 on C9 axial; C13 on C12 equatorial; C14 on C15 equatorial | 0.015 |
| 3 | C5-C6-C7-O8 13°; C6-C7-O8-C9 106°; C7-O8-C9-C10 -75°; O8 on C9 axial; C13 on C12 equatorial; C14 on C15 equatorial | 0.032 |
| 4 | C5-C6-C7-O8 -97°; C6-C7-O8-C9 -168°; C7-O8-C9-C10 -151°; O8 on C9 axial; C13 on C12 equatorial; C14 on C15 equatorial | 0.067 |
| 5 | C5-C6-C7-O8 54°; C6-C7-O8-C9 73°; C7-O8-C9-C10 -147°; O8 on C9 axial; C13 on C12 equatorial; C14 on C15 equatorial | 0.074 |

### Clc1cccc(CO[C@@H]2CS[C@H]3CC[C@@H]3C2)c1Cl

| conformer | shape | relative energy (eV) |
| --- | --- | --- |
| 1 | C5-C6-C7-O8 -1°; C6-C7-O8-C9 -177°; C7-O8-C9-C10 -80°; O8 on C9 equatorial; C13 on C12 equatorial; C14 on C15 equatorial | 0.000 |
| 2 | C5-C6-C7-O8 -14°; C6-C7-O8-C9 -80°; C7-O8-C9-C10 -84°; O8 on C9 equatorial; C13 on C12 equatorial; C14 on C15 equatorial | 0.006 |
| 3 | C5-C6-C7-O8 1°; C6-C7-O8-C9 179°; C7-O8-C9-C10 -159°; O8 on C9 equatorial; C13 on C12 equatorial; C14 on C15 equatorial | 0.009 |
| 4 | C5-C6-C7-O8 111°; C6-C7-O8-C9 -69°; C7-O8-C9-C10 -83°; O8 on C9 equatorial; C13 on C12 equatorial; C14 on C15 equatorial | 0.036 |

### COC(=O)[C@@H]1C(=O)N[C@H]1C(=O)O

| conformer | shape | relative energy (eV) |
| --- | --- | --- |
| 1 | C1-O2-C3-O4 -2°; O2-C3-C5-C6 -93°; N8-C9-C10-O11 -6°; C9-C10-O12-H19 180° | 0.000 |
| 2 | C1-O2-C3-O4 -2°; O2-C3-C5-C6 -95°; N8-C9-C10-O11 136°; C9-C10-O12-H19 -179° | 0.037 |